Relaxed molecules: calculated positions (Å); atoms in the order of the SMILES, hydrogens last

atom x y z
N1 0.83 -2.63 1.58
C2 1.53 -1.50 1.12
C3 0.99 -0.36 0.76
C4 0.44 0.76 0.35
C5 -0.06 0.97 -1.05
C6 -1.48 1.46 -1.08
O7 -2.11 1.86 -0.13
O8 -1.98 1.44 -2.33
H9 -0.11 -2.41 1.86
H10 1.32 -3.11 2.33
H11 2.60 -1.64 1.01
H12 0.33 1.59 1.04
H13 0.54 1.72 -1.56
H14 0.01 0.06 -1.64
H15 -2.88 1.79 -2.27

Bonds of each atom but hydrogen, with their lengths:
N1: C2 1.41, H9 1.01, H10 1.02
C2: N1 1.41, C3 1.31, H11 1.08
C3: C2 1.31, C4 1.31
C4: C3 1.31, C5 1.50, H12 1.08
C5: C4 1.50, C6 1.50, H13 1.09, H14 1.09
C6: C5 1.50, O7 1.21, O8 1.35
O7: C6 1.21
O8: C6 1.35, H15 0.97

Double bonds: C2=C3, C3=C4, C6=O7

SMILES: NC=C=CCC(=O)O

---

atom x y z
O1 -2.08 1.93 1.06
C2 -1.07 1.44 0.64
N3 -0.04 1.93 -0.12
C4 0.61 0.63 -0.30
C5 2.05 0.58 0.14
F6 2.16 0.91 1.45
F7 2.50 -0.69 0.00
C8 -0.43 0.03 0.67
C9 -1.31 -1.06 0.14
C10 -0.79 -2.13 -0.69
O11 -1.54 -1.06 -1.27
H12 -0.03 2.74 -0.72
H13 0.53 0.23 -1.31
H14 2.70 1.24 -0.43
H15 -0.03 -0.23 1.65
H16 -2.21 -1.25 0.73
H17 -1.29 -3.09 -0.71
H18 0.27 -2.14 -0.94

Bonds of each atom but hydrogen, with their lengths:
O1: C2 1.20
C2: O1 1.20, N3 1.37, C8 1.55
N3: C2 1.37, C4 1.46, H12 1.01
C4: N3 1.46, C5 1.51, C8 1.54, H13 1.09
C5: C4 1.51, F6 1.36, F7 1.35, H14 1.09
F6: C5 1.36
F7: C5 1.35
C8: C2 1.55, C4 1.54, C9 1.50, H15 1.09
C9: C8 1.50, C10 1.45, O11 1.43, H16 1.09
C10: C9 1.45, O11 1.43, H17 1.08, H18 1.09
O11: C9 1.43, C10 1.43

Double bond: O1=C2

SMILES: O=C1N[C@@H](C(F)F)[C@@H]1[C@@H]1CO1